Bond lengths and angles, calculated (isolated molecules, atoms numbered as in the SMILES, hydrogens last)

**C=C[C@H](O/C=C\c1ccc(Cl)cc1)OC(F)(F)F**

bond: length (Å)
- C1=C2: 1.329
- C2-C3: 1.498
- C3-O4: 1.403
- O4-C5: 1.370
- C5=C6: 1.337
- C6-C7: 1.462
- C7:C8: 1.400
- C8:C9: 1.387
- C9:C10: 1.388
- C10-Cl11: 1.731
- C10:C12: 1.388
- C12:C13: 1.388
- C3-O14: 1.425
- O14-C15: 1.347
- C15-F16: 1.337
- C15-F17: 1.330
- C15-F18: 1.319
- C13:C7: 1.402

angle: value (degrees)
- C1-C2-C3: 124.9
- C2-C3-O4: 112.4
- C2-C3-O14: 108.4
- O4-C3-O14: 111.0
- C3-O4-C5: 115.4
- O4-C5-C6: 122.8
- C5-C6-C7: 129.6
- C6-C7-C8: 117.9
- C6-C7-C13: 124.1
- C8-C7-C13: 118.0
- C7-C8-C9: 121.7
- C8-C9-C10: 119.0
- C9-C10-Cl11: 119.6
- C9-C10-C12: 120.8

**C=C[C@H](O/C=C\c1ccc(Cl)cc1)c1ccco1**

bond: length (Å)
- C1=C2: 1.329
- C2-C3: 1.501
- C3-O4: 1.415
- O4-C5: 1.359
- C5=C6: 1.339
- C6-C7: 1.461
- C7:C8: 1.401
- C8:C9: 1.387
- C9:C10: 1.388
- C10-Cl11: 1.731
- C10:C12: 1.388
- C12:C13: 1.388
- C3-C14: 1.497
- C14:C15: 1.354
- C15:C16: 1.435
- C16:C17: 1.353
- C17:O18: 1.365
- C13:C7: 1.402
- O18:C14: 1.360

angle: value (degrees)
- C1-C2-C3: 124.5
- C2-C3-O4: 109.4
- C2-C3-C14: 111.7
- O4-C3-C14: 109.1
- C3-O4-C5: 114.9
- O4-C5-C6: 123.4
- C5-C6-C7: 129.2
- C6-C7-C8: 118.0
- C6-C7-C13: 124.1
- C8-C7-C13: 117.9
- C7-C8-C9: 121.7
- C8-C9-C10: 119.0
- C9-C10-Cl11: 119.6
- C9-C10-C12: 120.8

**C=C[C@H](O/C=C\c1ccc(F)cc1)B(O)O**

bond: length (Å)
- C1=C2: 1.332
- C2-C3: 1.498
- C3-O4: 1.446
- O4-C5: 1.359
- C5=C6: 1.339
- C6-C7: 1.464
- C7:C8: 1.400
- C8:C9: 1.388
- C9:C10: 1.382
- C10-F11: 1.344
- C10:C12: 1.383
- C12:C13: 1.389
- C3-B14: 1.592
- B14-O15: 1.356
- B14-O16: 1.355
- C13:C7: 1.401

angle: value (degrees)
- C1-C2-C3: 123.8
- C2-C3-O4: 111.4
- C2-C3-B14: 111.5
- O4-C3-B14: 105.4
- C3-O4-C5: 115.5
- O4-C5-C6: 123.3
- C5-C6-C7: 128.4
- C6-C7-C8: 118.5
- C6-C7-C13: 123.5
- C8-C7-C13: 118.0
- C7-C8-C9: 121.6
- C8-C9-C10: 118.4
- C9-C10-F11: 119.0
- C9-C10-C12: 122.0

**C=C[C@H](O/C=C/c1ccc(F)cc1)C1CCC1**

bond: length (Å)
- C1=C2: 1.331
- C2-C3: 1.496
- C3-O4: 1.434
- O4-C5: 1.358
- C5=C6: 1.336
- C6-C7: 1.464
- C7:C8: 1.398
- C8:C9: 1.390
- C9:C10: 1.381
- C10-F11: 1.345
- C10:C12: 1.384
- C12:C13: 1.387
- C3-C14: 1.508
- C14-C15: 1.544
- C15-C16: 1.545
- C16-C17: 1.545
- C13:C7: 1.401
- C17-C14: 1.544

angle: value (degrees)
- C1-C2-C3: 123.7
- C2-C3-O4: 110.9
- C2-C3-C14: 112.1
- O4-C3-C14: 106.3
- C3-O4-C5: 114.6
- O4-C5-C6: 121.4
- C5-C6-C7: 124.7
- C6-C7-C8: 119.0
- C6-C7-C13: 123.1
- C8-C7-C13: 117.8
- C7-C8-C9: 121.6
- C8-C9-C10: 118.5
- C9-C10-F11: 119.1
- C9-C10-C12: 121.9

**C=C[C@H](O/C=C\c1ccc(F)cc1)C1CCC1**

bond: length (Å)
- C1=C2: 1.331
- C2-C3: 1.496
- C3-O4: 1.436
- O4-C5: 1.356
- C5=C6: 1.340
- C6-C7: 1.461
- C7:C8: 1.401
- C8:C9: 1.388
- C9:C10: 1.382
- C10-F11: 1.345
- C10:C12: 1.382
- C12:C13: 1.389
- C3-C14: 1.513
- C14-C15: 1.545
- C15-C16: 1.545
- C16-C17: 1.545
- C13:C7: 1.403
- C17-C14: 1.547

angle: value (degrees)
- C1-C2-C3: 123.7
- C2-C3-O4: 110.1
- C2-C3-C14: 111.9
- O4-C3-C14: 106.9
- C3-O4-C5: 114.9
- O4-C5-C6: 123.7
- C5-C6-C7: 129.1
- C6-C7-C8: 118.1
- C6-C7-C13: 124.0
- C8-C7-C13: 117.9
- C7-C8-C9: 121.8
- C8-C9-C10: 118.3
- C9-C10-F11: 119.0
- C9-C10-C12: 122.0

**C=C[C@H](O/C=C/c1ccc(F)cc1)S(C)(=O)=O**

bond: length (Å)
- C1=C2: 1.330
- C2-C3: 1.494
- C3-O4: 1.402
- O4-C5: 1.373
- C5=C6: 1.333
- C6-C7: 1.466
- C7:C8: 1.398
- C8:C9: 1.389
- C9:C10: 1.382
- C10-F11: 1.344
- C10:C12: 1.384
- C12:C13: 1.388
- C3-S14: 1.825
- S14-C15: 1.763
- S14=O16: 1.433
- S14=O17: 1.436
- C13:C7: 1.400

angle: value (degrees)
- C1-C2-C3: 123.6
- C2-C3-O4: 108.2
- C2-C3-S14: 112.0
- O4-C3-S14: 109.9
- C3-O4-C5: 116.6
- O4-C5-C6: 120.1
- C5-C6-C7: 123.5
- C6-C7-C8: 119.4
- C6-C7-C13: 122.3
- C8-C7-C13: 118.3
- C7-C8-C9: 121.4
- C8-C9-C10: 118.4
- C9-C10-F11: 119.0
- C9-C10-C12: 122.1